**Conformers (calculated, isolated molecules, atoms numbered as in the SMILES, hydrogens last, from a machine-learned potential, ±0.1 kcal/mol)**

CC#CC(O)(O)Cc1ccc(C#N)cc1:

{"conformer": "1", "shape": "C3-C4-O5-H19 57°; C3-C4-O6-H20 178°; C3-C4-C7-C8 -174°; C4-C7-C8-C9 94°", "delta_e_kcal_per_mol": 0.00}
{"conformer": "2", "shape": "C3-C4-O5-H19 49°; C3-C4-O6-H20 -176°; C3-C4-C7-C8 55°; C4-C7-C8-C9 80°", "delta_e_kcal_per_mol": 0.47}
{"conformer": "3", "shape": "C3-C4-O5-H19 171°; C3-C4-O6-H20 -50°; C3-C4-C7-C8 56°; C4-C7-C8-C9 -96°", "delta_e_kcal_per_mol": 1.11}
{"conformer": "4", "shape": "C3-C4-O5-H19 -171°; C3-C4-O6-H20 51°; C3-C4-C7-C8 -56°; C4-C7-C8-C9 -84°", "delta_e_kcal_per_mol": 1.17}
{"conformer": "5", "shape": "C3-C4-O5-H19 -41°; C3-C4-O6-H20 43°; C3-C4-C7-C8 -180°; C4-C7-C8-C9 90°", "delta_e_kcal_per_mol": 1.76}

C[Si](C)(C)C[C@@H](O)[C@@H](O)c1ccc([N+](=O)[O-])cc1:

{"conformer": "1", "shape": "C1-Si2-C5-C6 65°; Si2-C5-C6-O7 73°; C5-C6-O7-H31 -42°; C5-C6-C8-O9 -61°; C6-C8-O9-H33 -48°; hydrogen bond O9-H···O7 2.23 Å", "delta_e_kcal_per_mol": 0.00}
{"conformer": "2", "shape": "C1-Si2-C5-C6 160°; Si2-C5-C6-O7 54°; C5-C6-O7-H31 -168°; C5-C6-C8-O9 -63°; C6-C8-O9-H33 -40°; hydrogen bond O9-H···O7 2.23 Å", "delta_e_kcal_per_mol": 0.05}
{"conformer": "3", "shape": "C1-Si2-C5-C6 -77°; Si2-C5-C6-O7 55°; C5-C6-O7-H31 52°; C5-C6-C8-O9 179°; C6-C8-O9-H33 33°; hydrogen bond O9-H···O7 2.16 Å", "delta_e_kcal_per_mol": 0.39}
{"conformer": "4", "shape": "C1-Si2-C5-C6 73°; Si2-C5-C6-O7 164°; C5-C6-O7-H31 177°; C5-C6-C8-O9 -174°; C6-C8-O9-H33 171°", "delta_e_kcal_per_mol": 1.51}

C=CC[C@@H](C=O)/C=C/CC(C)=O:

{"conformer": "1", "shape": "C1-C2-C3-C4 121°; C2-C3-C4-C5 173°; C3-C4-C5-O6 5°; C3-C4-C7-C8 131°; C7-C8-C9-C10 -129°", "delta_e_kcal_per_mol": 0.00}
{"conformer": "2", "shape": "C1-C2-C3-C4 -119°; C2-C3-C4-C5 169°; C3-C4-C5-O6 121°; C3-C4-C7-C8 116°; C7-C8-C9-C10 -110°", "delta_e_kcal_per_mol": 0.43}
{"conformer": "3", "shape": "C1-C2-C3-C4 -117°; C2-C3-C4-C5 -66°; C3-C4-C5-O6 126°; C3-C4-C7-C8 115°; C7-C8-C9-C10 -111°", "delta_e_kcal_per_mol": 0.68}
{"conformer": "4", "shape": "C1-C2-C3-C4 4°; C2-C3-C4-C5 66°; C3-C4-C5-O6 -141°; C3-C4-C7-C8 -10°; C7-C8-C9-C10 -126°", "delta_e_kcal_per_mol": 0.71}
{"conformer": "5", "shape": "C1-C2-C3-C4 114°; C2-C3-C4-C5 67°; C3-C4-C5-O6 8°; C3-C4-C7-C8 -105°; C7-C8-C9-C10 119°", "delta_e_kcal_per_mol": 0.75}

C=CC1(C)CCCCCCC1:

{"conformer": "1", "shape": "C1-C2-C3-C4 115°", "delta_e_kcal_per_mol": 0.00}
{"conformer": "2", "shape": "C1-C2-C3-C4 -3°", "delta_e_kcal_per_mol": 0.27}
{"conformer": "3", "shape": "C1-C2-C3-C4 116°", "delta_e_kcal_per_mol": 1.48}
{"conformer": "4", "shape": "C1-C2-C3-C4 -3°", "delta_e_kcal_per_mol": 1.63}
{"conformer": "5", "shape": "C1-C2-C3-C4 -110°", "delta_e_kcal_per_mol": 2.48}

NS(=O)(=O)[C@@H]1OCCC[C@H]1NC(=O)Nc1cccc2c1CCCC2:

{"conformer": "1", "shape": "H25-N1-S2-O3 174°; N1-S2-C5-O6 -57°; C9-C10-N11-C12 -172°; C10-N11-C12-O13 6°; N11-C12-N14-C15 12°; S2 on C5 axial; N11 on C10 axial", "delta_e_kcal_per_mol": 0.00}
{"conformer": "2", "shape": "H25-N1-S2-O3 -146°; N1-S2-C5-O6 -166°; C9-C10-N11-C12 -168°; C10-N11-C12-O13 10°; N11-C12-N14-C15 12°; S2 on C5 axial; N11 on C10 axial", "delta_e_kcal_per_mol": 0.48}
{"conformer": "3", "shape": "H25-N1-S2-O3 44°; N1-S2-C5-O6 -58°; C9-C10-N11-C12 -169°; C10-N11-C12-O13 8°; N11-C12-N14-C15 177°; S2 on C5 axial; N11 on C10 axial", "delta_e_kcal_per_mol": 1.21}
{"conformer": "4", "shape": "H25-N1-S2-O3 175°; N1-S2-C5-O6 -57°; C9-C10-N11-C12 -169°; C10-N11-C12-O13 8°; N11-C12-N14-C15 -171°; S2 on C5 axial; N11 on C10 axial", "delta_e_kcal_per_mol": 2.15}
{"conformer": "5", "shape": "H25-N1-S2-O3 -133°; N1-S2-C5-O6 -61°; C9-C10-N11-C12 -161°; C10-N11-C12-O13 -9°; N11-C12-N14-C15 -180°; S2 on C5 axial; N11 on C10 axial", "delta_e_kcal_per_mol": 2.60}

C[S@@](=O)C1=C[C@H](C(F)(F)F)C1:

{"conformer": "1", "shape": "C1-S2-C4-C5 -121°; C5-C6-C7-F8 -51°", "delta_e_kcal_per_mol": 0.00}
{"conformer": "2", "shape": "C1-S2-C4-C5 118°; C5-C6-C7-F8 -50°", "delta_e_kcal_per_mol": 0.13}